# Computed heats of reaction (isolated molecules, 298.15 K, from a machine-learned potential, ±0.02 eV)

reaction: reaction enthalpy (eV) | ΔG (eV)
CCC#CCCO → CCC#CCC=O + [H][H]: 0.832 | 0.435
CCC#CCOC + C → CC#CCC + COC: 0.106 | 0.025
CCC#CCOC(C)=O + O → CC(=O)O + CCC#CCO: 0.138 | 0.073
CCC#CCS(C)(=O)=O + C → C#CCC + CCS(C)(=O)=O: 0.178 | 0.111
CCC#CCS(C)=O + [H][H] → CCC=CCS(C)=O: -1.708 | -1.303
CCC#C[Si](C)(C)C + C → CC + CC#C[Si](C)(C)C: 0.095 | 0.070
CCCC#CC(C)=O + CN → CCCC#CC(C)=NC + O: -0.202 | -0.148
CCCC#CCCl + C → CC#CCCl + CCC: 0.116 | 0.027